Isomers of C7H14BrOP, computed (isolated molecules, 298.15 K, from a machine-learned potential, ±0.8 kJ/mol):

isomer: ΔH relative to the lowest isomer listed (kJ/mol)
- CP(C)CC[C@@H](Br)[C@@H]1CO1: 0.0
- CP(C)CC[C@@H](Br)[C@H]1CO1: 4.9